**Calculated reaction enthalpies from bond strengths (isolated molecules, 298.15 K, bond dissociation enthalpies in kJ/mol, from a machine-learned potential, ±2 kJ/mol)**

CC(=O)OCC(=O)CC(C)C + S → CC(=O)OCS + CC(C)CC=O: ΔH 39.5 kJ/mol
  broken: C-C in CC(=O)OCC(=O)CC(C)C 343.2, S-H in S 380.5
  formed: C-S in CC(=O)OCS 311.9, C-H in CC(C)CC=O 372.3

CC(=O)OCC(=O)CN[N+](=O)[O-] + [H][H] → CC(=O)CN[N+](=O)[O-] + CC(=O)O: ΔH -84.9 kJ/mol
  broken: C-O in CC(=O)OCC(=O)CN[N+](=O)[O-] 341.0, H-H in [H][H] 435.4
  formed: C-H in CC(=O)CN[N+](=O)[O-] 404.0, O-H in CC(=O)O 457.3

CC(=O)OCC(=O)CO + N → NCC(=O)CO + CC(=O)O: ΔH -6.4 kJ/mol
  broken: C-O in CC(=O)OCC(=O)CO 337.1, N-H in N 448.6
  formed: C-N in NCC(=O)CO 334.8, O-H in CC(=O)O 457.3